Calculated bond dissociation enthalpies of O=C(OCS)c1cccc(Br)c1 (gas phase, 298.15 K, ±0.5 kcal/mol)

bond: radicals formed, bond dissociation enthalpy (kcal/mol)
C-O: O=[C]c1cccc(Br)c1 + [O]CS, 100.1
C-O: [O]C(=O)c1cccc(Br)c1 + [CH2]S, 83.8
C-S: [CH2]OC(=O)c1cccc(Br)c1 + [SH] (sulfanyl radical), 74.4
C-C: O=[C]OCS + Brc1c[c]ccc1, 107.9
C-Br: O=C(OCS)c1c[c]ccc1 + [Br] (bromine atom), 81.8
C-H: O=C(O[CH]S)c1cccc(Br)c1 + [H] (hydrogen atom), 96.7
S-H: O=C(OC[S])c1cccc(Br)c1 + [H] (hydrogen atom), 87.9
C-H: O=C(OCS)c1[c]ccc(Br)c1 + [H] (hydrogen atom), 114.5
C-H: O=C(OCS)c1c[c]cc(Br)c1 + [H] (hydrogen atom), 113.2
C-H: O=C(OCS)c1cc[c]c(Br)c1 + [H] (hydrogen atom), 114.2
C-H: O=C(OCS)c1[c]c(Br)ccc1 + [H] (hydrogen atom), 115.1